# Conformers, calculated (gas phase, atoms numbered as in the SMILES, hydrogens last, ±0.004 eV)

## O=C[C@@H]1C[C@@H](N[C@H]2OCCCCC[C@@]2(O)F)C[C@H]1O

conformer: shape | ΔE (eV)
- 1: O1-C2-C3-C4 122°; C4-C5-N6-C7 -175°; C5-N6-C7-O8 64°; C13-C14-O15-H37 -171°; C17-C18-O19-H41 -166° | 0.000
- 2: O1-C2-C3-C4 0°; C4-C5-N6-C7 -174°; C5-N6-C7-O8 66°; C13-C14-O15-H37 -161°; C17-C18-O19-H41 -165°; hydrogen bond O15-H···N6 2.19 Å; hydrogen bond O15-H···O19 2.19 Å | 0.028
- 3: O1-C2-C3-C4 114°; C4-C5-N6-C7 -173°; C5-N6-C7-O8 47°; C13-C14-O15-H37 -171°; C17-C18-O19-H41 41°; hydrogen bond O15-H···N6 2.29 Å; hydrogen bond O19-H···N6 2.08 Å | 0.036
- 4: O1-C2-C3-C4 -5°; C4-C5-N6-C7 178°; C5-N6-C7-O8 51°; C13-C14-O15-H37 -168°; C17-C18-O19-H41 -67° | 0.167
- 5: O1-C2-C3-C4 110°; C4-C5-N6-C7 -74°; C5-N6-C7-O8 59°; C13-C14-O15-H37 -168°; C17-C18-O19-H41 -75° | 0.184

## O=C[C@@H]1C[C@H](O)[C@@H]1S(=O)(=O)c1ccc2cncnc2c1

- 1: O1-C2-C3-C4 -8°; C4-C5-O6-H26 -50°; C5-C7-S8-O9 -21°; C7-S8-C11-C12 -70°; hydrogen bond O6-H···O9 2.04 Å | 0.000
- 2: O1-C2-C3-C4 -128°; C4-C5-O6-H26 -53°; C5-C7-S8-O9 -22°; C7-S8-C11-C12 -69°; hydrogen bond O6-H···O9 2.03 Å | 0.008
- 3: O1-C2-C3-C4 7°; C4-C5-O6-H26 -35°; C5-C7-S8-O9 173°; C7-S8-C11-C12 93°; hydrogen bond O6-H···O1 2.09 Å | 0.059

## O=C[C@@H]1C[C@@H](OCOC(F)(F)F)[C@]2(CO)CO[C@@H]3S[C@@]132

- 1: O1-C2-C3-C4 -10°; C4-C5-O6-C7 -157°; C5-O6-C7-O8 -73°; O6-C7-O8-C9 160°; C7-O8-C9-F10 55°; hydrogen bond O15-H···O17 2.21 Å | 0.000
- 2: O1-C2-C3-C4 -10°; C4-C5-O6-C7 -81°; C5-O6-C7-O8 -69°; O6-C7-O8-C9 -78°; C7-O8-C9-F10 -57°; hydrogen bond O15-H···O6 2.06 Å | 0.004
- 3: O1-C2-C3-C4 -12°; C4-C5-O6-C7 -152°; C5-O6-C7-O8 -71°; O6-C7-O8-C9 155°; C7-O8-C9-F10 56°; hydrogen bond O15-H···O6 2.20 Å | 0.011
- 4: O1-C2-C3-C4 -11°; C4-C5-O6-C7 -71°; C5-O6-C7-O8 -73°; O6-C7-O8-C9 130°; C7-O8-C9-F10 -61°; hydrogen bond O15-H···O6 2.05 Å | 0.035
- 5: O1-C2-C3-C4 -133°; C4-C5-O6-C7 -86°; C5-O6-C7-O8 68°; O6-C7-O8-C9 85°; C7-O8-C9-F10 61°; hydrogen bond O15-H···O17 2.18 Å | 0.080

## O=C[C@@H]1C[C@@H](SCN2CC[C@@H](O)C2)CCS1

- 1: O1-C2-C3-C4 5°; C4-C5-S6-C7 -82°; C5-S6-C7-N8 169°; S6-C7-N8-C9 -63°; C10-C11-O12-H29 -71°; C2 on C3 axial; S6 on C5 equatorial | 0.000
- 2: O1-C2-C3-C4 -113°; C4-C5-S6-C7 -160°; C5-S6-C7-N8 -130°; S6-C7-N8-C9 -62°; C10-C11-O12-H29 77°; C2 on C3 equatorial; S6 on C5 axial | 0.037
- 3: O1-C2-C3-C4 12°; C4-C5-S6-C7 -161°; C5-S6-C7-N8 -131°; S6-C7-N8-C9 72°; C10-C11-O12-H29 -69°; C2 on C3 axial; S6 on C5 equatorial | 0.044
- 4: O1-C2-C3-C4 -112°; C4-C5-S6-C7 -170°; C5-S6-C7-N8 55°; S6-C7-N8-C9 68°; C10-C11-O12-H29 -71°; C2 on C3 equatorial; S6 on C5 axial | 0.057
- 5: O1-C2-C3-C4 12°; C4-C5-S6-C7 71°; C5-S6-C7-N8 -145°; S6-C7-N8-C9 74°; C10-C11-O12-H29 -71°; C2 on C3 axial; S6 on C5 equatorial | 0.058

## O=C[C@@H]1C[C@@H](SCN2CC[C@H](O)C2)CCS1

- 1: O1-C2-C3-C4 9°; C4-C5-S6-C7 -125°; C5-S6-C7-N8 -61°; S6-C7-N8-C9 172°; C10-C11-O12-H29 -63°; C2 on C3 axial; S6 on C5 equatorial | 0.000
- 2: O1-C2-C3-C4 9°; C4-C5-S6-C7 -145°; C5-S6-C7-N8 -62°; S6-C7-N8-C9 173°; C10-C11-O12-H29 62°; C2 on C3 axial; S6 on C5 equatorial | 0.059
- 3: O1-C2-C3-C4 6°; C4-C5-S6-C7 -71°; C5-S6-C7-N8 -90°; S6-C7-N8-C9 -169°; C10-C11-O12-H29 -164°; C2 on C3 axial; S6 on C5 equatorial | 0.124
- 4: O1-C2-C3-C4 10°; C4-C5-S6-C7 -160°; C5-S6-C7-N8 -134°; S6-C7-N8-C9 -166°; C10-C11-O12-H29 71°; C2 on C3 axial; S6 on C5 equatorial | 0.170
- 5: O1-C2-C3-C4 6°; C4-C5-S6-C7 -69°; C5-S6-C7-N8 -145°; S6-C7-N8-C9 73°; C10-C11-O12-H29 58°; C2 on C3 axial; S6 on C5 equatorial | 0.188

## O=C[C@@H]1C[C@H](SCN2CC[C@@H](O)C2)CCS1

- 1: O1-C2-C3-C4 -3°; C4-C5-S6-C7 -78°; C5-S6-C7-N8 56°; S6-C7-N8-C9 -175°; C10-C11-O12-H29 167°; C2 on C3 equatorial; S6 on C5 equatorial | 0.000
- 2: O1-C2-C3-C4 -116°; C4-C5-S6-C7 156°; C5-S6-C7-N8 -107°; S6-C7-N8-C9 -65°; C10-C11-O12-H29 76°; C2 on C3 equatorial; S6 on C5 equatorial | 0.041
- 3: O1-C2-C3-C4 -2°; C4-C5-S6-C7 -44°; C5-S6-C7-N8 -61°; S6-C7-N8-C9 172°; C10-C11-O12-H29 -69°; C2 on C3 equatorial; S6 on C5 equatorial | 0.062
- 4: O1-C2-C3-C4 126°; C4-C5-S6-C7 135°; C5-S6-C7-N8 63°; S6-C7-N8-C9 -175°; C10-C11-O12-H29 62°; C2 on C3 equatorial; S6 on C5 equatorial | 0.069
- 5: O1-C2-C3-C4 -2°; C4-C5-S6-C7 150°; C5-S6-C7-N8 66°; S6-C7-N8-C9 65°; C10-C11-O12-H29 -71°; C2 on C3 equatorial; S6 on C5 equatorial | 0.074